## Computed bond dissociation enthalpies (isolated molecules, 298.15 K, machine-learned potential, ±0.4 kcal/mol)

### CCC=NCBr

bond	radicals formed	bond dissociation enthalpy (kcal/mol)
C-Br	[CH2]N=CCC + [Br]	58.7
C-N	CCC=[N] + [CH2]Br	74.0
C-C	[CH3] + [CH2]C=NCBr	78.7
C-H	C[CH]C=NCBr + [H]	86.4
C-H	CCC=N[CH]Br + [H]	87.3
C-C	[CH2]C + [CH]=NCBr	91.9
C-H	CC[C]=NCBr + [H]	97.8
C-H	[CH2]CC=NCBr + [H]	102.0

### CCC=NCC(F)(F)F

bond	radicals formed	bond dissociation enthalpy (kcal/mol)
C-N	CCC=[N] + [CH2]C(F)(F)F	76.5
C-C	[CH3] + [CH2]C=NCC(F)(F)F	79.6
C-H	C[CH]C=NCC(F)(F)F + [H]	87.4
C-C	[CH2]N=CCC + F[C](F)F	88.4
C-H	CCC=N[CH]C(F)(F)F + [H]	90.8
C-C	[CH2]C + [CH]=NCC(F)(F)F	91.6
C-H	CC[C]=NCC(F)(F)F + [H]	97.6
C-H	[CH2]CC=NCC(F)(F)F + [H]	102.0
C-F	CCC=NC[C](F)F + [F]	128.1